## Proton affinities, calculated (isolated molecules, 298.15 K, ±0.5 kcal/mol)

### N#CC1CCCCCN1

ion formed,atom,proton affinity (kcal/mol)
N#CC1CCCCC[NH2+]1,N,214.6
[NH+]#CC1CCCCCN1,N,195.0

### N#CC1CCCCN1C(F)(F)F

ion formed,atom,proton affinity (kcal/mol)
N#CC1CCCC[NH+]1C(F)(F)F,N,194.9
[NH+]#CC1CCCCN1C(F)(F)F,N,188.5

### N#CC1CCCNC1

ion formed,atom,proton affinity (kcal/mol)
N#CC1CCC[NH2+]C1,N,219.3
[NH+]#CC1CCCNC1,N,193.9

### N#CC1CCCNCC1

ion formed,atom,proton affinity (kcal/mol)
N#CC1CCC[NH2+]CC1,N,225.6
[NH+]#CC1CCCNCC1,N,197.3

### N#CC1CCCOC1

ion formed,atom,proton affinity (kcal/mol)
[NH+]#CC1CCCOC1,N,193.1
N#CC1CCC[OH+]C1,O,188.8

### N#CC1CCCOC1(Cl)CCCc1ccc(C(F)F)nc1

ion formed,atom,proton affinity (kcal/mol)
N#CC1CCCOC1(Cl)CCCc1ccc(C(F)F)[nH+]c1,N,226.2
[NH+]#CC1CCCOC1(Cl)CCCc1ccc(C(F)F)nc1,N,203.5
N#CC1CCC[OH+]C1(Cl)CCCc1ccc(C(F)F)nc1,O,194.1